Electron affinities of radicals, calculated (isolated molecules, 298.15 K, ±2 kJ/mol)

radical: anion; electron affinity (kJ/mol)
- CC(C)c1ccnc(C[O])c1: CC(C)c1ccnc(C[O-])c1; 208.8